**Computed isomers (gas phase, 298.15 K)**

C12H16O (±0.02 eV)

isomer: enthalpy above the lowest of these (eV)
C/C(=C/Cc1ccccc1)CCO: 0.112
Cc1ccc(C[C@H](O)C2CC2)cc1: 0.296
C/C(=C\CCO)c1ccc(C)cc1: 0.000
COC/C=C(/C)c1ccc(C)cc1: 0.477
CC/C=C(/C)c1ccc(OC)cc1: 0.368

C8H17N3O6S (±0.012 eV)

CCO[C@]1(NOC(=O)S(N)(=O)=O)CC[C@@H](CO)N1: 0.021
CCO[C@]1(NOC(=O)S(N)(=O)=O)CC[C@H](CO)N1: 0.000

C8H13F2NO3S (±0.011 eV)

CS(=O)(=O)[C@H]1NC[C@@H]2OCC[C@@]12C(F)F: 0.778
CS(=O)(=O)[C@H]1NC[C@H]2OCC[C@@]21C(F)F: 0.990
CS(=O)(=O)[C@H]1NC[C@@H]2OCC[C@]12C(F)F: 0.109
CS(=O)(=O)[C@H]1NC[C@H]2OCC[C@]21C(F)F: 0.000